## Enthalpies of isomers of C9H11N3O4S, computed (gas phase, 298.15 K, from a machine-learned potential, ±1.1 kJ/mol)

isomer,relative enthalpy (kJ/mol)
O=[N+]([O-])[C@]1(CO)COC[C@H]1Sc1cnccn1,0
O=[N+]([O-])[C@]1(CO)COC[C@@H]1Sc1cnccn1,1